Computed conformers (isolated molecules, atoms numbered as in the SMILES, hydrogens last, machine-learned potential, ±0.004 eV)

CC(C)(C)c1cc(CN)no1

conformer: shape | ΔE (eV)
1: C1-C2-C5-C6 0°; C6-C7-C8-N9 -50°; C7-C8-N9-H24 -67° | 0.000
2: C1-C2-C5-C6 -121°; C6-C7-C8-N9 -69°; C7-C8-N9-H24 60° | 0.011

N#C/C=C/C=C\c1ccc(C#N)cc1

1: C3-C4-C5-C6 174°; C5-C6-C7-C8 -40° | 0.000
2: C3-C4-C5-C6 -38°; C5-C6-C7-C8 -45° | 0.170

N#C/C=C\C=C/c1ccc(C#N)cc1

1: C3-C4-C5-C6 -174°; C5-C6-C7-C8 41° | 0.000
2: C3-C4-C5-C6 -180°; C5-C6-C7-C8 -90° | 0.070
3: C3-C4-C5-C6 50°; C5-C6-C7-C8 -140° | 0.168

N#C/C=C\C=C\c1ccc(C#N)cc1

1: C3-C4-C5-C6 180°; C5-C6-C7-C8 180° | 0.000
2: C3-C4-C5-C6 8°; C5-C6-C7-C8 177° | 0.153

CC(=O)N[C@H](C)Oc1cccc(OC(=O)c2snnc2Cl)c1

1: C1-C2-N4-C5 -175°; C2-N4-C5-C6 -122°; N4-C5-O7-C8 -66°; C5-O7-C8-C9 170°; C11-C12-O13-C14 -115° | 0.000
2: C1-C2-N4-C5 180°; C2-N4-C5-C6 -120°; N4-C5-O7-C8 -75°; C5-O7-C8-C9 -2°; C11-C12-O13-C14 -103° | 0.089
3: C1-C2-N4-C5 -180°; C2-N4-C5-C6 -120°; N4-C5-O7-C8 -71°; C5-O7-C8-C9 -6°; C11-C12-O13-C14 85° | 0.104
4: C1-C2-N4-C5 -177°; C2-N4-C5-C6 -121°; N4-C5-O7-C8 -71°; C5-O7-C8-C9 -7°; C11-C12-O13-C14 83° | 0.107
5: C1-C2-N4-C5 178°; C2-N4-C5-C6 -119°; N4-C5-O7-C8 -73°; C5-O7-C8-C9 -3°; C11-C12-O13-C14 -80° | 0.111

C#C[C@H]1CC[C@H](c2ccco2)C1=O

conformer: shape; ΔE (eV)
1: C5-C6-C7-C8 129°; 0.000
2: C5-C6-C7-C8 -126°; 0.008
3: C5-C6-C7-C8 -129°; 0.023
4: C5-C6-C7-C8 132°; 0.029